A relaxed molecule, calculated positions (Å). Atoms in the order of the SMILES, hydrogens last

## CNC(=O)[C@H](N)C(F)(F)F

C1: at (0.731, 1.466, -2.212)
N2: at (0.008, 0.912, -1.089)
C3: at (0.387, -0.257, -0.541)
O4: at (1.358, -0.897, -0.897)
C5: at (-0.543, -0.753, 0.577)
N6: at (-1.408, 0.303, 1.067)
C7: at (0.262, -1.411, 1.694)
F8: at (1.166, -0.565, 2.201)
F9: at (-0.565, -1.745, 2.703)
F10: at (0.883, -2.517, 1.318)
H11: at (1.799, 1.374, -2.032)
H12: at (0.469, 2.514, -2.318)
H13: at (0.496, 0.941, -3.138)
H14: at (-0.854, 1.314, -0.764)
H15: at (-1.161, -1.541, 0.144)
H16: at (-0.884, 0.945, 1.651)
H17: at (-2.148, -0.083, 1.637)

Bonds of each atom but hydrogen, with their lengths:
C1: N2 1.446, H11 1.087, H12 1.085, H13 1.090
N2: C1 1.446, C3 1.346, H14 1.005
C3: N2 1.346, O4 1.216, C5 1.537
O4: C3 1.216
C5: C3 1.537, N6 1.450, C7 1.526, H15 1.091
N6: C5 1.450, H16 1.014, H17 1.011
C7: C5 1.526, F8 1.338, F9 1.347, F10 1.323
F8: C7 1.338
F9: C7 1.347
F10: C7 1.323

Angles: C1–N2–C3 121°, N2–C3–O4 124°, N2–C3–C5 114°, O4–C3–C5 122°, C3–C5–N6 112°, C3–C5–C7 111°, N6–C5–C7 112°, C5–C7–F8 111°, C5–C7–F9 109°, C5–C7–F10 114°, F8–C7–F9 107°, F8–C7–F10 109°, F9–C7–F10 107°

C5 [C@H]: H15, N6, C7 anticlockwise seen from C3